**Calculated geometry (isolated molecules, Å, at the energy minimum)**

40
C16H22O2
H 3.5493 -1.7670 -0.1309
C -2.7199 1.2495 2.1065
C 1.2838 0.6623 -2.9500
C 2.8417 1.8123 -1.3964
O 2.4977 -0.5919 -1.3871
H 2.4120 2.7433 -1.7598
C -1.0859 -0.2221 0.8252
H 2.8070 -0.3749 0.6615
C 0.6869 0.7743 -0.5348
H -4.0129 0.1416 3.4251
C -0.8697 2.1661 0.6896
H 0.7085 2.9251 -0.5181
H -0.9107 -2.0150 -1.9510
C 0.2171 2.0340 -0.1551
O 1.0327 -2.4073 0.5610
H 3.7121 1.5851 -2.0112
H -3.5008 -2.0799 2.4670
H 3.1619 1.9634 -0.3674
H -3.5862 1.5405 1.5042
C 3.3236 -0.7110 -0.2396
H -1.8471 -2.2138 0.5688
C 0.0324 -2.4270 -1.5933
H -0.0534 -3.4995 -1.4370
H 0.7443 1.5890 -3.1401
H -3.8518 -0.9656 1.1543
H 0.7988 -2.2405 -2.3435
C 1.8401 0.6664 -1.5297
H -1.1203 -1.9119 2.1218
H 0.5973 -0.1683 -3.0932
H -2.3007 -0.1869 3.6553
H -2.5124 2.0880 2.7731
H 2.1023 0.5704 -3.6631
C -1.7651 -1.4660 1.3606
C -3.1393 -1.1887 1.9539
C 0.0279 -0.3512 -0.0287
H 4.2506 -0.1496 -0.3629
C -1.5364 1.0490 1.1898
C -3.0684 -0.0005 2.8997
H -1.2069 3.1542 0.9770
C 0.4596 -1.7758 -0.3018

Structure: COC(C)(C)c1ccc2c(c1C(C)=O)CCCC2